## Computed enthalpies of homolysis of OCC=CCF (isolated molecules, 298.15 K, ±0.018 eV)

bond: radicals formed; enthalpy of homolysis (eV)
- C-O: hydroxyl radical ([OH]) + [CH2]C=CCF; 3.435
- C-H: O[CH]C=CCF + hydrogen atom ([H]); 3.480
- C-H: OCC=C[CH]F + hydrogen atom ([H]); 3.667
- C-F: [CH2]C=CCO + fluorine atom ([F]); 4.214
- C-C: [CH2]O + [CH]=CCF; 4.256
- C-C: [CH]=CCO + [CH2]F; 4.436
- O-H: [O]CC=CCF + hydrogen atom ([H]); 4.549
- C-H: OC[C]=CCF + hydrogen atom ([H]); 4.757
- C-H: OCC=[C]CF + hydrogen atom ([H]); 4.788